Reaction energies (computed, isolated molecules, 298.15 K, machine-learned potential, ±0.7 kcal/mol)

reaction: type | heat of reaction (kcal/mol)
CSCC=Cc1cccc(C(C)=O)c1 + methane, C ⇌ acetaldehyde, CC=O + CSCC=Cc1cccc(C)c1: exchange of groups with methane | 10.2
CSCC=Cc1cccc(C(C)=O)c1 + nitric acid, O[N+](=O)[O-] ⇌ CSCC=Cc1cc(C(C)=O)ccc1[N+](=O)[O-] + water, O: nitration of the aromatic ring with nitric acid | -26.5
CSCC=Cc1cccc(C(C)=O)c1 + methane, C ⇌ CC=Cc1cccc(C(C)=O)c1 + dimethyl sulfide, CSC: exchange of groups with methane | 4.2
CSCC=Cc1cccc(C(C)=O)c1 + chlorine, ClCl ⇌ CSCC=Cc1cccc(C(C)=O)c1Cl + hydrogen chloride, Cl: chlorination of the aromatic ring | -24.2
C#CCC(=O)Nc1cccc(S)c1 + hydrogen, [H][H] ⇌ C=CCC(=O)Nc1cccc(S)c1: hydrogenation of the C#C bond to C=C | -40.1
C#CCC(=O)Nc1cccc(S)c1 + methane, C ⇌ ethylacetylene, C#CCC + O=CNc1cccc(S)c1: exchange of groups with methane | 9.0
C#CCC(=O)Nc1cccc(S)c1 + water, O ⇌ carboxymethylacetylene, C#CCC(=O)O + Nc1cccc(S)c1: hydrolysis of the C(=O)-N bond | 5.5
C#CCC(=O)Nc1cccc(S)c1 + methane, C ⇌ propyne, C#CC + CC(=O)Nc1cccc(S)c1: exchange of groups with methane | 2.4
CC(=O)Nc1cnccc1C + nitric acid, O[N+](=O)[O-] ⇌ CC(=O)Nc1cncc([N+](=O)[O-])c1C + water, O: nitration of the aromatic ring with nitric acid | -25.6
CC(=O)Nc1cnccc1C + methane, C ⇌ ethane, CC + Cc1ccncc1NC=O: exchange of groups with methane | 9.1
CC(=O)Nc1cnccc1C + chlorine, ClCl ⇌ Cc1ccncc1NC(=O)CCl + hydrogen chloride, Cl: chlorination of a saturated carbon | -26.9
CC(=O)Nc1cnccc1C + nitric acid, O[N+](=O)[O-] ⇌ CC(=O)Nc1c(C)ccnc1[N+](=O)[O-] + water, O: nitration of the aromatic ring with nitric acid | -29.2
CC(C)c1cccc(CCC(=O)O)c1 ⇌ CCc1cccc(C(C)C)c1 + carbon dioxide, O=C=O: loss of carbon dioxide | -5.9
CC(C)c1cccc(CCC(=O)O)c1 + nitric acid, O[N+](=O)[O-] ⇌ CC(C)c1cc(CCC(=O)O)cc([N+](=O)[O-])c1 + water, O: nitration of the aromatic ring with nitric acid | -31.4
CC(C)c1cccc(CCC(=O)O)c1 + chlorine, ClCl ⇌ CC(C)c1cc(Cl)cc(CCC(=O)O)c1 + hydrogen chloride, Cl: chlorination of the aromatic ring | -30.0
CC(C)c1cccc(CCC(=O)O)c1 + nitric acid, O[N+](=O)[O-] ⇌ CC(C)c1ccc([N+](=O)[O-])c(CCC(=O)O)c1 + water, O: nitration of the aromatic ring with nitric acid | -28.8
CN(CCN)C(=O)CC#N + chlorine, ClCl ⇌ CN(C(=O)CC#N)C(Cl)CN + hydrogen chloride, Cl: chlorination of a saturated carbon | -29.4
CN(CCN)C(=O)CC#N + water, O ⇌ CNCCN + N#CCC(=O)O: hydrolysis of the C(=O)-N bond | 8.9
CN(CCN)C(=O)CC#N + methane, C ⇌ CCC#N + CN(C=O)CCN: exchange of groups with methane | 3.9
CN(CCN)C(=O)CC#N + chlorine, ClCl ⇌ CN(CCN)C(=O)C(Cl)C#N + hydrogen chloride, Cl: chlorination of a saturated carbon | -20.6
C=CCOCc1ccncc1 + water, O ⇌ OCCCOCc1ccncc1: addition of water to the C=C bond | -11.0
C=CCOCc1ccncc1 + hydrogen bromide, Br ⇌ BrCCCOCc1ccncc1: addition of hydrogen bromide to the C=C bond | -18.8
C=CCOCc1ccncc1 + 1,3-butadiene, C=CC=C ⇌ C1=CCC(COCc2ccncc2)CC1: Diels-Alder reaction with 1,3-butadiene | -41.1
C=CCOCc1ccncc1 + chlorine, ClCl ⇌ C=CCOCc1ccncc1Cl + hydrogen chloride, Cl: chlorination of the aromatic ring | -29.6
NC(=O)C1=NOCC1 + methane, C ⇌ CC1=NOCC1 + formamide, NC=O: exchange of groups with methane | 8.1
NC(=O)C1=NOCC1 + chlorine, ClCl ⇌ NC(=O)C1=NOC(Cl)C1 + hydrogen chloride, Cl: chlorination of a saturated carbon | -31.5
NC(=O)C1=NOCC1 + chlorine, ClCl ⇌ NC(=O)C1=NOCC1Cl + hydrogen chloride, Cl: chlorination of a saturated carbon | -26.8
NC(=O)C1=NOCC1 + hydrogen, [H][H] ⇌ NC(=O)C1CCON1: hydrogenation of the C=N bond | -12.6
Nc1nonc1C=Nc1nn[nH]n1 + hydrogen, [H][H] ⇌ Nc1nonc1CNc1nn[nH]n1: hydrogenation of the C=N bond | -24.4
Nc1nonc1C=Nc1nn[nH]n1 + methane, C ⇌ C=Nc1nn[nH]n1 + Cc1nonc1N: exchange of groups with methane | 10.7